# Computed conformers (isolated molecules, atoms numbered as in the SMILES, hydrogens last, machine-learned potential, ±0.1 kcal/mol)

## NC(=O)COC(=S)Cc1ccc(N)cc1

conformer: shape, relative energy (kcal/mol)
1: H16-N1-C2-O3 -4°; N1-C2-C4-O5 -10°; C2-C4-O5-C6 -85°; C4-O5-C6-S7 -6°; O5-C6-C8-C9 -74°, 0.00
2: H16-N1-C2-O3 -7°; N1-C2-C4-O5 -10°; C2-C4-O5-C6 -84°; C4-O5-C6-S7 -6°; O5-C6-C8-C9 -74°, 0.17
3: H16-N1-C2-O3 0°; N1-C2-C4-O5 -16°; C2-C4-O5-C6 152°; C4-O5-C6-S7 6°; O5-C6-C8-C9 55°, 0.92

## NC(=O)COC(=S)Cc1ccco1

1: H14-N1-C2-O3 0°; N1-C2-C4-O5 10°; C2-C4-O5-C6 -165°; C4-O5-C6-S7 -4°; O5-C6-C8-C9 -61°, 0.00
2: H14-N1-C2-O3 -1°; N1-C2-C4-O5 -9°; C2-C4-O5-C6 165°; C4-O5-C6-S7 4°; O5-C6-C8-C9 38°, 0.24
3: H14-N1-C2-O3 173°; N1-C2-C4-O5 14°; C2-C4-O5-C6 84°; C4-O5-C6-S7 -6°; O5-C6-C8-C9 -71°, 2.58
4: H14-N1-C2-O3 -8°; N1-C2-C4-O5 42°; C2-C4-O5-C6 -96°; C4-O5-C6-S7 5°; O5-C6-C8-C9 60°, 2.99

## NCC(=S)OC[C@H]1CO1

1: H10-N1-C2-C3 56°; N1-C2-C3-S4 134°; C2-C3-O5-C6 -179°; C3-O5-C6-C7 -178°; O5-C6-C7-C8 -149°, 0.00
2: H10-N1-C2-C3 55°; N1-C2-C3-S4 112°; C2-C3-O5-C6 174°; C3-O5-C6-C7 -175°; O5-C6-C7-C8 -20°, 0.26
3: H10-N1-C2-C3 43°; N1-C2-C3-S4 -24°; C2-C3-O5-C6 177°; C3-O5-C6-C7 -179°; O5-C6-C7-C8 -151°, 0.38
4: H10-N1-C2-C3 -62°; N1-C2-C3-S4 127°; C2-C3-O5-C6 180°; C3-O5-C6-C7 -178°; O5-C6-C7-C8 96°, 0.55
5: H10-N1-C2-C3 -64°; N1-C2-C3-S4 -127°; C2-C3-O5-C6 -179°; C3-O5-C6-C7 -177°; O5-C6-C7-C8 -148°, 1.34